Calculated geometry and vibrations (isolated molecules, Å, at the energy minimum):

COS(=O)(=O)c1cccc([S@@](C)=O)c1, C8H10O4S2

24
C8H10O4S2
C 1.9927 -1.2099 2.5231
O 1.3782 -2.3282 1.8522
S -0.1410 -2.1797 1.4549
O -0.8228 -1.4754 2.4868
O -0.5382 -3.4760 1.0410
C -0.0637 -1.1365 0.0384
C 0.1114 -1.7147 -1.2159
C 0.1996 -0.8956 -2.3351
C 0.1178 0.4864 -2.1958
C -0.0755 1.0380 -0.9349
S -0.1659 2.8162 -0.7191
C -1.9257 2.9517 -1.0698
O -0.0099 3.0781 0.7284
C -0.1622 0.2409 0.1976
H 1.4161 -0.9439 3.4035
H 2.0670 -0.3612 1.8451
H 2.9822 -1.5547 2.7982
H 0.1701 -2.7896 -1.3012
H 0.3383 -1.3334 -3.3128
H 0.2067 1.1297 -3.0618
H -2.4641 2.3337 -0.3541
H -2.1173 2.6289 -2.0916
H -2.1882 3.9997 -0.9461
H -0.3056 0.6952 1.1690

Frequencies (harmonic, cm-1): 25, 36, 72, 103, 110, 127, 174, 210, 235, 257, 267, 305, 313, 326, 363, 374, 445, 480, 491, 543, 596, 602, 675, 692, 702, 775, 808, 829, 942, 950, 954, 976, 1007, 1012, 1052, 1088, 1103, 1126, 1148, 1184, 1186, 1205, 1226, 1295, 1331, 1335, 1430, 1446, 1452, 1469, 1476, 1498, 1505, 1513, 1625, 1628, 3042, 3059, 3152, 3152, 3157, 3178, 3187, 3199, 3204, 3219
Zero-point energy: 111.0 kcal/mol
Entropy at 298.15 K (vibrations below 60 cm^-1 counted as 60): 500.6 J/(mol K)
Rotational constants (GHz): 0.991, 0.347, 0.302

COS(=O)(=O)c1cccc(S)c1, C7H8O3S2

20
C7H8O3S2
C -1.1413 1.2256 -2.3257
O -1.5616 1.7856 -1.0686
S -1.9312 0.7607 0.0745
O -2.6566 -0.3251 -0.4956
O -2.4728 1.5600 1.1117
C -0.3521 0.1645 0.5709
C 0.4794 0.9981 1.3123
C 1.7285 0.5212 1.6844
C 2.1309 -0.7610 1.3275
C 1.2855 -1.5880 0.5877
S 1.8618 -3.1992 0.1722
C 0.0304 -1.1182 0.2022
H -0.2174 0.6634 -2.1957
H -1.9219 0.5864 -2.7261
H -0.9695 2.0772 -2.9729
H 0.1432 1.9843 1.5954
H 2.3926 1.1452 2.2644
H 3.1025 -1.1251 1.6324
H 0.7251 -3.6223 -0.3888
H -0.6555 -1.7333 -0.3626

Frequencies (harmonic, cm-1): 26, 72, 115, 127, 139, 167, 186, 246, 264, 313, 322, 373, 431, 435, 489, 524, 594, 602, 682, 695, 774, 802, 833, 909, 928, 941, 999, 1013, 1058, 1108, 1119, 1155, 1188, 1191, 1205, 1224, 1301, 1338, 1428, 1453, 1475, 1502, 1503, 1513, 1620, 1630, 2718, 3056, 3148, 3185, 3187, 3204, 3205, 3220
Zero-point energy: 90.0 kcal/mol
Entropy at 298.15 K (vibrations below 60 cm^-1 counted as 60): 456.3 J/(mol K)
Rotational constants (GHz): 1.336, 0.452, 0.402